# Effects of one substituent (calculated, isolated molecules, 298.15 K, ±0.02 eV)

## Bond dissociation enthalpy

substituent: molecule, product, bond dissociation enthalpy (eV)
phenyl: C=CCC#CCc1ccccc1, C=CCC#C[CH]c1ccccc1 + [H], 3.426
amino: C=CCC#CCN, C=CCC#C[CH]N + [H], 3.550
acetyl: C=CCC#CCC(C)=O, C=CCC#C[CH]C(C)=O + [H], 3.592
hydroxy: C=CCC#CCO, C=CCC#C[CH]O + [H], 3.626
mercapto: C=CCC#CCS, C=CCC#C[CH]S + [H], 3.628
cyano: C=CCC#CCC#N, C=CCC#C[CH]C#N + [H], 3.637
carboxy: C=CCC#CCC(=O)O, C=CCC#C[CH]C(=O)O + [H], 3.666
methoxycarbonyl: C=CCC#CCC(=O)OC, C=CCC#C[CH]C(=O)OC + [H], 3.667
methoxy: C=CCC#CCOC, C=CCC#C[CH]OC + [H], 3.713
cyclopropyl: C=CCC#CCC1CC1, C=CCC#C[CH]C1CC1 + [H], 3.735
acetoxy: C=CCC#CCOC(C)=O, C=CCC#C[CH]OC(C)=O + [H], 3.787
bromo: C=CCC#CCBr, C=CCC#C[CH]Br + [H], 3.826
methyl: C=CCC#CCC, C=CCC#C[CH]C + [H], 3.836
benzyl: C=CCC#CCCc1ccccc1, C=CCC#C[CH]Cc1ccccc1 + [H], 3.845
fluoro: C=CCC#CCF, C=CCC#C[CH]F + [H], 3.849
ethyl: C=CCC#CCCC, C=CCC#C[CH]CC + [H], 3.869
isopropyl: C=CCC#CCC(C)C, C=CCC#C[CH]C(C)C + [H], 3.881
tert-butyl: C=CCC#CCC(C)(C)C, C=CCC#C[CH]C(C)(C)C + [H], 3.894
methylsulfonyl: C=CCC#CCS(C)(=O)=O, C=CCC#C[CH]S(C)(=O)=O + [H], 3.923
H: C=CCC#CC, [CH2]C#CCC=C + [H], 3.943

## Deprotonation enthalpy

substituent: molecule, product, deprotonation enthalpy (eV)
nitro: O=C1CC([N+](=O)[O-])CN1Cl, O=C1C[C-]([N+](=O)[O-])CN1Cl, 14.682
formyl: O=CC1CC(=O)N(Cl)C1, O=C[C-]1CC(=O)N(Cl)C1, 15.054
acetyl: CC(=O)C1CC(=O)N(Cl)C1, CC(=O)[C-]1CC(=O)N(Cl)C1, 15.220
carboxy: O=C(O)C1CC(=O)N(Cl)C1, O=C(O)[C-]1CC(=O)N(Cl)C1, 15.238
methylsulfonyl: CS(=O)(=O)C1CC(=O)N(Cl)C1, CS(=O)(=O)[C-]1CC(=O)N(Cl)C1, 15.247
methoxycarbonyl: COC(=O)C1CC(=O)N(Cl)C1, COC(=O)[C-]1CC(=O)N(Cl)C1, 15.381
cyano: N#CC1CC(=O)N(Cl)C1, N#C[C-]1CC(=O)N(Cl)C1, 15.410
carbamoyl: NC(=O)C1CC(=O)N(Cl)C1, NC(=O)[C-]1CC(=O)N(Cl)C1, 15.520